Chair cut from copper, Cu42, calculated

Root-mean-square spreads of the atoms along three axes (Å): as cut 4.1 × 3.2 × 2.9, relaxed 2.5 × 2.1 × 1.8

Energy released: 38.9 eV, error not measured

Fish cut from silicon carbide, C18H46Si18, heated, 1.5 ps at each temperature

| temperature (K) | bonds left from before heating | pieces | outcome |
| --- | --- | --- | --- |
| 300 | 100% | 1 | holds its shape |
| 700 | 100% | 1 | holds its shape |
| 1100 | 100% | 1 | holds its shape |
| 1600 | 100% | 1 | holds its shape |
| 2200 | 100% | 1 | holds its shape |

Stool cut from silver chloride, Ag18Cl18

Root-mean-square spreads of the atoms along three axes (Å): as cut 4.4 × 3.8 × 2.7, relaxed 3.0 × 2.7 × 1.9

Energy released: 13.7 eV, ±2%